Reaction energies, computed (isolated molecules, 298.15 K, from a machine-learned potential, ±3 kJ/mol):

reaction: heat of reaction (kJ/mol); Gibbs energy of reaction (kJ/mol)
NC(=O)CNC(=O)C(S)C[N+](=O)[O-] + 3 hydrogen, [H][H] → NCC(S)C(=O)NCC(N)=O + 2 water, O: -442; -423
NC(=O)CNC(=O)C(S)C[N+](=O)[O-] + chlorine, ClCl → NC(=O)CNC(=O)C(S)C(Cl)[N+](=O)[O-] + hydrogen chloride, Cl: -100; -97
NC(=O)CNC(=O)C(S)C[N+](=O)[O-] + methane, C → CC(S)C[N+](=O)[O-] + NC(=O)CNC=O: 33; 26
NC(=O)CNC(=O)C(S)C[N+](=O)[O-] + water, O → NCC(N)=O + O=C(O)C(S)C[N+](=O)[O-]: 39; 32
NC(=O)CNC(=O)C(S)C[N+](=O)[O-] + water, O → ammonia, N + O=C(O)CNC(=O)C(S)C[N+](=O)[O-]: 11; 17
NC(=O)CNC(=O)C(S)C[N+](=O)[O-] + chlorine, ClCl → NC(=O)C(Cl)NC(=O)C(S)C[N+](=O)[O-] + hydrogen chloride, Cl: -113; -108
NC(=O)CNC(=O)C(S)C[N+](=O)[O-] + methane, C → CC[N+](=O)[O-] + NC(=O)CNC(=O)CS: 13; 4
NCC(C(=O)NCC(N)=O)C1CC1 + hydrogen, [H][H] → CC(C)C(CN)C(=O)NCC(N)=O: -159; -124
NCC(C(=O)NCC(N)=O)C1CC1 + water, O → NCC(C(=O)O)C1CC1 + NCC(N)=O: 30; 21
NCC(C(=O)NCC(N)=O)C1CC1 + chlorine, ClCl → NCC(Cl)(C(=O)NCC(N)=O)C1CC1 + hydrogen chloride, Cl: -126; -119
NCC(C(=O)NCC(N)=O)C1CC1 + methane, C → CC(C(=O)NCC(N)=O)C1CC1 + methylamine, CN: 21; 11
NCC(C(=O)NCC(N)=O)C1CC1 + chlorine, ClCl → NC(=O)CNC(=O)C(C(N)Cl)C1CC1 + hydrogen chloride, Cl: -149; -143
NCC(C(=O)NCC(N)=O)C1CC1 + hydrogen, [H][H] → CCCC(CN)C(=O)NCC(N)=O: -158; -123
NCC(C(=O)NCC(N)=O)C1CC1 + methane, C → methylcyclopropane, CC1CC1 + NCCC(=O)NCC(N)=O: 10; 0
NCC(C(=O)NCC(N)=O)C1CC1 + water, O → ammonia, N + NCC(C(=O)NCC(=O)O)C1CC1: 14; 14
NCC(C(=O)NCC(N)=O)[N+](=O)[O-] + 3 hydrogen, [H][H] → NCC(N)C(=O)NCC(N)=O + 2 water, O: -457; -445
NCC(C(=O)NCC(N)=O)[N+](=O)[O-] + chlorine, ClCl → NCC(Cl)(C(=O)NCC(N)=O)[N+](=O)[O-] + hydrogen chloride, Cl: -97; -97
NCC(C(=O)NCC(N)=O)[N+](=O)[O-] + methane, C → CC(C(=O)NCC(N)=O)[N+](=O)[O-] + methylamine, CN: 27; 11
NCC(C(=O)NCC(N)=O)[N+](=O)[O-] + methane, C → ethylamine, CCN + NC(=O)CNC(=O)C[N+](=O)[O-]: 33; 20
NCC(C(=O)NCC(N)=O)[N+](=O)[O-] + water, O → NCC(C(=O)O)[N+](=O)[O-] + NCC(N)=O: 41; 29
NCC(C(=O)NCC(N)=O)[N+](=O)[O-] + water, O → ammonia, N + NCC(C(=O)NCC(=O)O)[N+](=O)[O-]: 12; 9
NCC(C(=O)NCC(N)=O)[N+](=O)[O-] + chlorine, ClCl → NC(=O)CNC(=O)C(C(N)Cl)[N+](=O)[O-] + hydrogen chloride, Cl: -122; -119
NCC(C(=O)NCCl)C(F)(F)F + chlorine, ClCl → NC(Cl)C(C(=O)NCCl)C(F)(F)F + hydrogen chloride, Cl: -123; -120
NCC(C(=O)NCCl)C(F)(F)F + chlorine, ClCl → NCC(C(=O)NC(Cl)Cl)C(F)(F)F + hydrogen chloride, Cl: -103; -100
NCC(C(=O)NCCl)C(F)(F)F + water, O → NCC(C(=O)O)C(F)(F)F + NCCl: 18; 13
NCC(C(=O)NCCl)C(F)(F)F + methane, C → CC(CN)C(=O)NCCl + fluoroform, FC(F)F: 20; 11
NCC(C(=O)NCCl)C(F)(F)F + methane, C → ethylamine, CCN + O=C(CC(F)(F)F)NCCl: 26; 13
NCC(C(=O)NCCl)C(F)(F)F + water, O → NCC(C(=O)NCO)C(F)(F)F + hydrogen chloride, Cl: 10; 13
NCC(Cc1ccccc1)C(=O)NCC(N)=O + chlorine, ClCl → NC(=O)CNC(=O)C(Cc1ccccc1)C(N)Cl + hydrogen chloride, Cl: -143; -142
NCC(Cc1ccccc1)C(=O)NCC(N)=O + methane, C → CC(Cc1ccccc1)C(=O)NCC(N)=O + methylamine, CN: 32; 20
NCC(Cc1ccccc1)C(=O)NCC(N)=O + water, O → NCC(Cc1ccccc1)C(=O)O + NCC(N)=O: 32; 24
NCC(Cc1ccccc1)C(=O)NCC(N)=O + methane, C → CC(CN)C(=O)NCC(N)=O + toluene, Cc1ccccc1: 14; 0
NCC(Cc1ccccc1)C(=O)NCC(N)=O + nitric acid, O[N+](=O)[O-] → NCC(Cc1ccccc1[N+](=O)[O-])C(=O)NCC(N)=O + water, O: -110; -107
NCC(Cc1ccccc1)C(=O)NCC(N)=O + nitric acid, O[N+](=O)[O-] → NCC(Cc1cccc([N+](=O)[O-])c1)C(=O)NCC(N)=O + water, O: -125; -117
NCC(Cc1ccccc1)C(=O)NCC(N)=O + chlorine, ClCl → NCC(Cc1cccc(Cl)c1)C(=O)NCC(N)=O + hydrogen chloride, Cl: -124; -121
NCC(Cc1ccccc1)C(=O)NCC(N)=O + chlorine, ClCl → NCC(C(=O)NCC(N)=O)C(Cl)c1ccccc1 + hydrogen chloride, Cl: -122; -119
NCCC(F)C(=O)NCBr + water, O → NCBr + NCCC(F)C(=O)O: 23; 18
NCCC(F)C(=O)NCBr + hydrogen chloride, Cl → NCCC(F)C(=O)NCCl + hydrogen bromide, Br: 8; 8
NCCC(F)C(=O)NCBr + ammonia, N → NCCC(F)C(=O)NCN + hydrogen bromide, Br: 4; 6
NCCC(F)C(=O)NCBr + chlorine, ClCl → NC(Cl)CC(F)C(=O)NCBr + hydrogen chloride, Cl: -150; -146
NCCC(F)C(=O)NCBr + chlorine, ClCl → NCCC(F)C(=O)NC(Cl)Br + hydrogen chloride, Cl: -104; -101
NCCC(F)C(=O)NCBr + methane, C → CCCN + O=C(CF)NCBr: 34; 21
NCCC(F)C(=O)NCBr + methane, C → CCC(F)C(=O)NCBr + methylamine, CN: 19; 9